Calculated reaction enthalpies from bond strengths (isolated molecules, 298.15 K, bond dissociation enthalpies in kcal/mol, machine-learned potential, ±0.6 kcal/mol)

COC(=O)CCCCC1CC1 + chlorine (ClCl) → ClCCCC1CC1 + COC(=O)CCl
Broken: C-C in COC(=O)CCCCC1CC1 85.9, Cl-Cl in chlorine (ClCl) 57.8
Formed: C-Cl in ClCCCC1CC1 85.5, C-Cl in COC(=O)CCl 76.2
ΔH = 143.7 - 161.7 = -18.0 kcal/mol

COC(=O)CCCCCl + water (O) → COC(=O)CCCO + chloromethane (CCl)
Broken: C-C in COC(=O)CCCCCl 89.4, O-H in water (O) 118.6
Formed: C-O in COC(=O)CCCO 95.8, C-H in chloromethane (CCl) 99.1
ΔH = 208.0 - 194.9 = 13.1 kcal/mol

COC(=O)CCCCF + hydrogen ([H][H]) → CCF + CCC(=O)OC
Broken: C-C in COC(=O)CCCCF 90.8, H-H in hydrogen ([H][H]) 104.1
Formed: C-H in CCF 102.9, C-H in CCC(=O)OC 101.8
ΔH = 194.9 - 204.7 = -9.8 kcal/mol

COC(=O)CCCCNC(C)=O + hydrogen chloride (Cl) → COC(=O)CCCl + CCNC(C)=O
Broken: C-C in COC(=O)CCCCNC(C)=O 91.1, Cl-H in hydrogen chloride (Cl) 103.0
Formed: C-Cl in COC(=O)CCCl 84.3, C-H in CCNC(C)=O 102.1
ΔH = 194.1 - 186.4 = 7.7 kcal/mol

COC(=O)CCCCOC(C)=O + chloromethane (CCl) → CCCCCOC(C)=O + COC(=O)Cl
Broken: C-C in COC(=O)CCCCOC(C)=O 94.5, C-Cl in chloromethane (CCl) 83.6
Formed: C-C in CCCCCOC(C)=O 89.3, C-Cl in COC(=O)Cl 86.0
ΔH = 178.1 - 175.3 = 2.8 kcal/mol

COC(=O)CCCCON=O + chlorine (ClCl) → O=NOCCCCCl + COC(=O)Cl
Broken: C-C in COC(=O)CCCCON=O 94.0, Cl-Cl in chlorine (ClCl) 57.8
Formed: C-Cl in O=NOCCCCCl 85.3, C-Cl in COC(=O)Cl 86.0
ΔH = 151.8 - 171.3 = -19.5 kcal/mol

COC(=O)CCCCP(=O)(O)O + hydrogen bromide (Br) → COC(=O)CCCBr + methylphosphonic acid (CP(=O)(O)O)
Broken: C-C in COC(=O)CCCCP(=O)(O)O 90.3, Br-H in hydrogen bromide (Br) 87.2
Formed: C-Br in COC(=O)CCCBr 72.4, C-H in methylphosphonic acid (CP(=O)(O)O) 103.9
ΔH = 177.5 - 176.3 = 1.2 kcal/mol

COC(=O)CCCC[N+](=O)[O-] + hydrogen peroxide (OO) → O=[N+]([O-])CO + COC(=O)CCCO
Broken: C-C in COC(=O)CCCC[N+](=O)[O-] 91.8, O-O in hydrogen peroxide (OO) 50.1
Formed: C-O in O=[N+]([O-])CO 96.5, C-O in COC(=O)CCCO 95.8
ΔH = 141.9 - 192.3 = -50.4 kcal/mol